# Bond dissociation enthalpy by substituent (calculated, gas phase, 298.15 K, from a machine-learned potential, ±0.02 eV)

substituent	molecule	product	bond dissociation enthalpy (eV)
dimethylphosphino	CP(C)PCB(O)O	CP(C)P[CH]B(O)O + [H]	3.870
hydroxymethyl	OCPCB(O)O	OCP[CH]B(O)O + [H]	3.941
H	OB(O)CP	OB(O)[CH]P + [H]	3.974
mercapto	OB(O)CPS	OB(O)[CH]PS + [H]	3.987
acetoxy	CC(=O)OPCB(O)O	CC(=O)OP[CH]B(O)O + [H]	4.014
cyanomethyl	N#CCPCB(O)O	N#CCP[CH]B(O)O + [H]	4.098

substituent	molecule	product	bond dissociation enthalpy (eV)
nitro	NC(=O)CS(=O)(=O)NC[N+](=O)[O-]	NC(=O)C[S](=O)=O + [NH]C[N+](=O)[O-]	3.194
carboxy	NC(=O)CS(=O)(=O)NCC(=O)O	NC(=O)C[S](=O)=O + [NH]CC(=O)O	3.281
methylsulfonyl	CS(=O)(=O)CNS(=O)(=O)CC(N)=O	CS(=O)(=O)C[NH] + NC(=O)C[S](=O)=O	3.298
methylthio	CSCNS(=O)(=O)CC(N)=O	CSC[NH] + NC(=O)C[S](=O)=O	3.310
ethynyl	C#CCNS(=O)(=O)CC(N)=O	C#CC[NH] + NC(=O)C[S](=O)=O	3.313
formyl	NC(=O)CS(=O)(=O)NCC=O	NC(=O)C[S](=O)=O + [NH]CC=O	3.317
fluoro	NC(=O)CS(=O)(=O)NCF	NC(=O)C[S](=O)=O + [NH]CF	3.317
chloro	NC(=O)CS(=O)(=O)NCCl	NC(=O)C[S](=O)=O + [NH]CCl	3.319
H	CNS(=O)(=O)CC(N)=O	C[NH] + NC(=O)C[S](=O)=O	3.321
cyano	N#CCNS(=O)(=O)CC(N)=O	N#CC[NH] + NC(=O)C[S](=O)=O	3.324
methyl	CCNS(=O)(=O)CC(N)=O	CC[NH] + NC(=O)C[S](=O)=O	3.326
ethyl	CCCNS(=O)(=O)CC(N)=O	CCC[NH] + NC(=O)C[S](=O)=O	3.327
amino	NCNS(=O)(=O)CC(N)=O	[NH]CN + NC(=O)C[S](=O)=O	3.343
tert-butyl	CC(C)(C)CNS(=O)(=O)CC(N)=O	CC(C)(C)C[NH] + NC(=O)C[S](=O)=O	3.348
vinyl	C=CCNS(=O)(=O)CC(N)=O	C=CC[NH] + NC(=O)C[S](=O)=O	3.361
methoxy	COCNS(=O)(=O)CC(N)=O	COC[NH] + NC(=O)C[S](=O)=O	3.388
acetoxy	CC(=O)OCNS(=O)(=O)CC(N)=O	CC(=O)OC[NH] + NC(=O)C[S](=O)=O	3.433
hydroxymethyl	NC(=O)CS(=O)(=O)NCCO	NC(=O)C[S](=O)=O + [NH]CCO	3.450
aminomethyl	NCCNS(=O)(=O)CC(N)=O	[NH]CCN + NC(=O)C[S](=O)=O	3.458
acetamido	CC(=O)NCNS(=O)(=O)CC(N)=O	CC(=O)NC[NH] + NC(=O)C[S](=O)=O	3.492

substituent	molecule	product	bond dissociation enthalpy (eV)
vinyl	C=CCNc1cccc(F)c1	[CH2]C=C + [NH]c1cccc(F)c1	2.578
phenyl	Fc1cccc(NCc2ccccc2)c1	[NH]c1cccc(F)c1 + [CH2]c1ccccc1	2.690
methylthio	CSCNc1cccc(F)c1	[CH2]SC + [NH]c1cccc(F)c1	2.895
formyl	O=CCNc1cccc(F)c1	[CH2]C=O + [NH]c1cccc(F)c1	2.935
mercapto	Fc1cccc(NCS)c1	[NH]c1cccc(F)c1 + [CH2]S	2.988
amino	NCNc1cccc(F)c1	[CH2]N + [NH]c1cccc(F)c1	3.042
carboxy	O=C(O)CNc1cccc(F)c1	[CH2]C(=O)O + [NH]c1cccc(F)c1	3.043
methoxycarbonyl	COC(=O)CNc1cccc(F)c1	[CH2]C(=O)OC + [NH]c1cccc(F)c1	3.059
H	CNc1cccc(F)c1	[CH3] + [NH]c1cccc(F)c1	3.173
methyl	CCNc1cccc(F)c1	[CH2]C + [NH]c1cccc(F)c1	3.210
ethyl	CCCNc1cccc(F)c1	[CH2]CC + [NH]c1cccc(F)c1	3.222
trifluoromethyl	Fc1cccc(NCC(F)(F)F)c1	[NH]c1cccc(F)c1 + [CH2]C(F)(F)F	3.227
tert-butyl	CC(C)(C)CNc1cccc(F)c1	[CH2]C(C)(C)C + [NH]c1cccc(F)c1	3.235
chloro	Fc1cccc(NCCl)c1	[NH]c1cccc(F)c1 + [CH2]Cl	3.267
hydroxymethyl	OCCNc1cccc(F)c1	[CH2]CO + [NH]c1cccc(F)c1	3.272
hydroxy	OCNc1cccc(F)c1	[CH2]O + [NH]c1cccc(F)c1	3.274
benzyl	Fc1cccc(NCCc2ccccc2)c1	[NH]c1cccc(F)c1 + [CH2]Cc1ccccc1	3.308
nitro	O=[N+]([O-])CNc1cccc(F)c1	[CH2][N+](=O)[O-] + [NH]c1cccc(F)c1	3.311
aminomethyl	NCCNc1cccc(F)c1	[CH2]CN + [NH]c1cccc(F)c1	3.322
methylsulfonyl	CS(=O)(=O)CNc1cccc(F)c1	[CH2]S(C)(=O)=O + [NH]c1cccc(F)c1	3.336